**Conformers, computed (gas phase, atoms numbered as in the SMILES, hydrogens last, ±0.1 kcal/mol)**

C=C(C)c1ccc(Br)o1

conformer: shape, relative energy (kcal/mol)
- 1: C1-C2-C4-C5 -180°, 0.00
- 2: C1-C2-C4-C5 -1°, 1.59

CNC1CCCCCCC1

- 1: C1-N2-C3-C4 -77°, 0.00
- 2: C1-N2-C3-C4 -59°, 1.04
- 3: C1-N2-C3-C4 -74°, 1.71
- 4: C1-N2-C3-C4 170°, 1.72
- 5: C1-N2-C3-C4 57°, 2.55

C=C(C(=O)[C@H]1CC[C@@H](C)C1)n1cc(N)nc1[C@H](OCC#N)C(N)=O

- 1: C1-C2-C3-O4 13°; C2-C3-C5-C6 81°; C1-C2-N11-C12 92°; C12-C13-N14-H39 -40°; N15-C16-C17-O18 -95°, 0.00
- 2: C1-C2-C3-O4 167°; C2-C3-C5-C6 180°; C1-C2-N11-C12 -74°; C12-C13-N14-H39 -36°; N15-C16-C17-O18 -131°, 1.62
- 3: C1-C2-C3-O4 165°; C2-C3-C5-C6 173°; C1-C2-N11-C12 -45°; C12-C13-N14-H39 -32°; N15-C16-C17-O18 142°; hydrogen bond N23-H···N15 1.92 Å, 2.34
- 4: C1-C2-C3-O4 177°; C2-C3-C5-C6 169°; C1-C2-N11-C12 -121°; C12-C13-N14-H39 -31°; N15-C16-C17-O18 -150°, 3.06
- 5: C1-C2-C3-O4 178°; C2-C3-C5-C6 169°; C1-C2-N11-C12 -118°; C12-C13-N14-H39 -155°; N15-C16-C17-O18 -147°, 3.50

C=Cc1ccc(OCC)nc1/C(=C/C=C/c1nnc[nH]1)B(O)O

- 1: C1-C2-C3-C4 31°; C5-C6-O7-C8 177°; C6-O7-C8-C9 -84°; N10-C11-C12-C13 -137°; C12-C13-C14-C15 -177°; hydrogen bond O22-H···N10 1.83 Å, 0.00
- 2: C1-C2-C3-C4 30°; C5-C6-O7-C8 178°; C6-O7-C8-C9 177°; N10-C11-C12-C13 -136°; C12-C13-C14-C15 -177°; hydrogen bond O23-H···N10 1.85 Å, 1.51
- 3: C1-C2-C3-C4 -144°; C5-C6-O7-C8 177°; C6-O7-C8-C9 -84°; N10-C11-C12-C13 -130°; C12-C13-C14-C15 -179°; hydrogen bond O23-H···N10 1.88 Å, 5.26
- 4: C1-C2-C3-C4 140°; C5-C6-O7-C8 -179°; C6-O7-C8-C9 81°; N10-C11-C12-C13 -38°; C12-C13-C14-C15 -180°, 9.58
- 5: C1-C2-C3-C4 32°; C5-C6-O7-C8 0°; C6-O7-C8-C9 -180°; N10-C11-C12-C13 -138°; C12-C13-C14-C15 179°, 13.84

C=Cc1ccc(OCC)nc1/C(=C/C=C\c1nnc[nH]1)B(O)O

- 1: C1-C2-C3-C4 26°; C5-C6-O7-C8 -179°; C6-O7-C8-C9 -177°; N10-C11-C12-C13 134°; C12-C13-C14-C15 -168°; hydrogen bond O23-H···N10 1.83 Å, 0.00
- 2: C1-C2-C3-C4 31°; C5-C6-O7-C8 177°; C6-O7-C8-C9 178°; N10-C11-C12-C13 -139°; C12-C13-C14-C15 164°; hydrogen bond O23-H···N10 1.86 Å, 1.07
- 3: C1-C2-C3-C4 -139°; C5-C6-O7-C8 176°; C6-O7-C8-C9 83°; N10-C11-C12-C13 28°; C12-C13-C14-C15 169°, 3.60
- 4: C1-C2-C3-C4 -33°; C5-C6-O7-C8 -178°; C6-O7-C8-C9 79°; N10-C11-C12-C13 131°; C12-C13-C14-C15 -167°, 5.92
- 5: C1-C2-C3-C4 29°; C5-C6-O7-C8 176°; C6-O7-C8-C9 -176°; N10-C11-C12-C13 30°; C12-C13-C14-C15 172°, 8.13

CN(C)[C@H](CCO)CCBr

- 1: C1-N2-C4-C5 76°; N2-C4-C5-C6 59°; C4-C5-C6-O7 -69°; C5-C6-O7-H22 48°; N2-C4-C8-C9 -162°; hydrogen bond O7-H···N2 1.96 Å, 0.00
- 2: C1-N2-C4-C5 -159°; N2-C4-C5-C6 59°; C4-C5-C6-O7 -69°; C5-C6-O7-H22 47°; N2-C4-C8-C9 -160°; hydrogen bond O7-H···N2 1.96 Å, 0.54
- 3: C1-N2-C4-C5 172°; N2-C4-C5-C6 -63°; C4-C5-C6-O7 64°; C5-C6-O7-H22 -44°; N2-C4-C8-C9 174°; hydrogen bond O7-H···N2 1.97 Å, 1.96
- 4: C1-N2-C4-C5 -158°; N2-C4-C5-C6 59°; C4-C5-C6-O7 -69°; C5-C6-O7-H22 48°; N2-C4-C8-C9 89°; hydrogen bond O7-H···N2 1.97 Å, 2.20
- 5: C1-N2-C4-C5 -63°; N2-C4-C5-C6 -61°; C4-C5-C6-O7 65°; C5-C6-O7-H22 -47°; N2-C4-C8-C9 -98°; hydrogen bond O7-H···N2 1.99 Å, 2.53